**Calculated tautomeric equilibria (gas phase, 298.15 K, ±2 kJ/mol)**

tautomer A: tautomer B, ΔH (A to B) (kJ/mol), ΔG (A to B) (kJ/mol)
OC1=CCC(C(F)(F)F)CC1: O=C1CCC(C(F)(F)F)CC1, -36, -36
OC1=CCC(C(F)(F)F)CC1C1CC1: O=C1CCC(C(F)(F)F)CC1C1CC1, -36, -38
OC1=C(C2CC2)CC(C(F)(F)F)CC1: O=C1CCC(C(F)(F)F)CC1C1CC1, -26, -27
OCC1CC(C(F)(F)F)CC=C1O: O=C1CCC(C(F)(F)F)CC1CO, -42, -43
OCC1=C(O)CCC(C(F)(F)F)C1: O=C1CCC(C(F)(F)F)CC1CO, -34, -34
OC1=CCC(C(F)(F)F)CC1Cc1ccccc1: O=C1CCC(C(F)(F)F)CC1Cc1ccccc1, -38, -40
OC1=C(Cc2ccccc2)CC(C(F)(F)F)CC1: O=C1CCC(C(F)(F)F)CC1Cc1ccccc1, -36, -36
OC1=C(Cl)CC(C(F)(F)F)CC1: O=C1CCC(C(F)(F)F)CC1Cl, -20, -20
OC1=CCC(C(F)(F)F)CC1Cl: O=C1CCC(C(F)(F)F)CC1Cl, -33, -33
OC1=CCC(C(F)(F)F)CC1F: O=C1CCC(C(F)(F)F)CC1F, -30, -30
OC1=C(F)CC(C(F)(F)F)CC1: O=C1CCC(C(F)(F)F)CC1F, -27, -27
OC1=CC(C(F)(F)F)CCC1O: O=C1CCC(C(F)(F)F)CC1O, -46, -47
OC1=C(O)CC(C(F)(F)F)CC1: O=C1CCC(C(F)(F)F)CC1O, -35, -33
O=C1CC(C(F)(F)F)CCC1O: O=C1CCC(C(F)(F)F)CC1O, 0, 0
OC1=CCC(C(F)(F)F)CC1O: O=C1CCC(C(F)(F)F)CC1O, -45, -44
OC1=CCC(C2CC2)CC1Br: O=C1CCC(C2CC2)CC1Br, -34, -34
OC1=C(Br)CC(C2CC2)CC1: O=C1CCC(C2CC2)CC1Br, -26, -26